Calculated bonds broken and formed (gas phase, 298.15 K, bond dissociation enthalpies in kcal/mol, from a machine-learned potential, ±0.5 kcal/mol):

N#CCC(=O)C=CCS + hydrogen sulfide (S) → O=C(C=CCS)CS + hydrogen cyanide (C#N)
Broken: C-C in N#CCC(=O)C=CCS 112.5, S-H in hydrogen sulfide (S) 90.9
Formed: C-S in O=C(C=CCS)CS 68.5, C-H in hydrogen cyanide (C#N) 126.3
ΔH = 203.4 - 194.8 = 8.6 kcal/mol

CN=C(C)C(C)C + chlorine (ClCl) → chloromethane (CCl) + CN=C(C)C(C)Cl
Broken: C-C in CN=C(C)C(C)C 76.5, Cl-Cl in chlorine (ClCl) 57.8
Formed: C-Cl in chloromethane (CCl) 83.6, C-Cl in CN=C(C)C(C)Cl 72.9
ΔH = 134.3 - 156.5 = -22.2 kcal/mol